## Heats of reaction (calculated, gas phase, 298.15 K, from a machine-learned potential, ±0.5 kcal/mol)

reaction	ΔH (kcal/mol)
O=CCNCCl + ClCl -> O=CCNC(Cl)Cl + Cl	-26.5
O=CCNCF + [H][H] -> OCCNCF	-18.8